**Vibrations, computed (gas phase, harmonic)**

**CC(C)(C)C(=N)CCF, C7H14FN**

Harmonic vibrations (cm^-1): 50, 68, 122, 152, 211, 261, 270, 301, 311, 319, 366, 379, 414, 477, 557, 582, 765, 804, 872, 915, 951, 957, 963, 1004, 1050, 1055, 1070, 1103, 1108, 1234, 1248, 1256, 1264, 1295, 1316, 1390, 1401, 1408, 1431, 1442, 1478, 1490, 1494, 1500, 1513, 1516, 1524, 1529, 1682, 3030, 3033, 3036, 3049, 3088, 3091, 3106, 3108, 3110, 3116, 3120, 3123, 3152, 3478
Zero-point energy: 535.4 kJ/mol
Entropy at 298.15 K (vibrations below 60 cm^-1 counted as 60): 420.4 J/(mol K)
Rotational constants (GHz): 2.875, 0.845, 0.770

**CC(C)(C)C(=N)Cc1ccc([N+](=O)[O-])cc1, C12H16N2O2**

Harmonic vibrations (cm^-1): 26, 38, 49, 62, 91, 137, 202, 205, 243, 261, 277, 291, 313, 335, 355, 369, 389, 390, 420, 458, 482, 527, 549, 603, 640, 683, 692, 740, 772, 823, 852, 860, 872, 886, 930, 950, 956, 958, 962, 985, 1009, 1035, 1038, 1053, 1070, 1121, 1134, 1198, 1205, 1220, 1246, 1258, 1268, 1306, 1336, 1346, 1387, 1389, 1402, 1408, 1431, 1451, 1481, 1488, 1491, 1496, 1513, 1515, 1527, 1533, 1584, 1646, 1654, 1679, 3030, 3033, 3036, 3065, 3106, 3108, 3110, 3114, 3115, 3120, 3124, 3181, 3199, 3234, 3234, 3472
Zero-point energy: 698.8 kJ/mol
Entropy at 298.15 K (vibrations below 60 cm^-1 counted as 60): 521.3 J/(mol K)
Rotational constants (GHz): 1.286, 0.239, 0.230

**CC(C)(C)CC(=N)C(=O)O, C7H13NO2**

Harmonic vibrations (cm^-1): 55, 73, 94, 172, 228, 246, 290, 296, 304, 340, 385, 394, 401, 431, 489, 562, 630, 724, 755, 795, 834, 911, 928, 951, 954, 960, 964, 1048, 1061, 1088, 1169, 1203, 1241, 1275, 1317, 1342, 1391, 1405, 1408, 1434, 1448, 1480, 1487, 1492, 1495, 1514, 1516, 1525, 1686, 1834, 3023, 3027, 3032, 3044, 3098, 3101, 3104, 3107, 3110, 3113, 3123, 3476, 3598
Zero-point energy: 520.3 kJ/mol
Entropy at 298.15 K (vibrations below 60 cm^-1 counted as 60): 426.2 J/(mol K)
Rotational constants (GHz): 2.258, 0.885, 0.763

**CC(C)(C)CC(=N)CC(=O)O, C8H15NO2**

Harmonic vibrations (cm^-1): 21, 50, 71, 131, 192, 236, 248, 270, 299, 315, 332, 370, 394, 411, 414, 433, 509, 567, 618, 701, 747, 870, 874, 905, 923, 933, 944, 953, 960, 964, 980, 1050, 1062, 1097, 1177, 1214, 1246, 1275, 1292, 1298, 1320, 1343, 1405, 1407, 1427, 1434, 1446, 1487, 1489, 1494, 1496, 1515, 1516, 1517, 1527, 1698, 1825, 3025, 3026, 3028, 3032, 3039, 3082, 3100, 3104, 3106, 3107, 3110, 3114, 3130, 3278, 3492
Zero-point energy: 594.9 kJ/mol
Entropy at 298.15 K (vibrations below 60 cm^-1 counted as 60): 451.1 J/(mol K)
Rotational constants (GHz): 2.097, 0.581, 0.531

**CC(C)(C)CC(=N)Cc1ccccc1, C13H19N**

Harmonic vibrations (cm^-1): 25, 31, 47, 80, 113, 180, 223, 241, 271, 284, 303, 313, 344, 354, 393, 410, 412, 415, 491, 506, 567, 629, 655, 712, 742, 757, 840, 845, 861, 883, 922, 939, 946, 952, 956, 964, 987, 991, 1007, 1019, 1046, 1051, 1063, 1092, 1101, 1172, 1185, 1199, 1202, 1234, 1243, 1279, 1309, 1320, 1334, 1345, 1363, 1399, 1404, 1410, 1430, 1471, 1482, 1485, 1488, 1491, 1493, 1510, 1514, 1523, 1535, 1633, 1655, 1696, 3020, 3023, 3026, 3031, 3034, 3080, 3086, 3095, 3099, 3100, 3101, 3106, 3131, 3170, 3172, 3187, 3197, 3208, 3427
Zero-point energy: 766.0 kJ/mol
Entropy at 298.15 K (vibrations below 60 cm^-1 counted as 60): 494.3 J/(mol K)
Rotational constants (GHz): 1.772, 0.313, 0.302

**CC(C)(C)CC(=N)Cl, C6H12ClN**

Harmonic vibrations (cm^-1): 34, 94, 172, 226, 254, 283, 291, 313, 370, 390, 419, 427, 457, 568, 679, 765, 885, 924, 930, 954, 956, 965, 1017, 1060, 1072, 1178, 1238, 1260, 1279, 1326, 1355, 1404, 1409, 1435, 1476, 1486, 1489, 1491, 1512, 1514, 1522, 1711, 3025, 3030, 3034, 3056, 3102, 3104, 3105, 3110, 3114, 3116, 3123, 3503
Zero-point energy: 454.7 kJ/mol
Entropy at 298.15 K (vibrations below 60 cm^-1 counted as 60): 397.9 J/(mol K)
Rotational constants (GHz): 2.686, 1.091, 0.948